Bonds broken and formed (computed, isolated molecules, 298.15 K, bond dissociation enthalpies in kJ/mol, machine-learned potential, ±2 kJ/mol)

CCN1CCN(C)CC1 + C → CCN1CCN(CC)CC1 + [H][H]
Broken: C-H in CCN1CCN(C)CC1 388.8, C-H in C 438.0
Formed: C-C in CCN1CCN(CC)CC1 341.9, H-H in [H][H] 435.4
ΔH = 826.8 - 777.3 = 49.5 kJ/mol